Calculated bond strengths (isolated molecules, 298.15 K, some bonds left out, ±0.4 kcal/mol):

N#CC(N)(Br)CO:

bond: radicals formed; bond dissociation enthalpy (kcal/mol)
C-Br: N#C[C](N)CO + [Br] (bromine atom); 52.7
C-C: N#C[C](N)Br + [CH2]O; 76.0
C-N: N#C[C](Br)CO + [NH2] (amino radical); 81.9
N-H: N#CC([NH])(Br)CO + [H] (hydrogen atom); 103.6
O-H: N#CC(N)(Br)C[O] + [H] (hydrogen atom); 106.3
C-C: [C]#N + N[C](Br)CO; 108.6

ONc1cn[nH]c1:

N-O: [OH] (hydroxyl radical) + [NH]c1cn[nH]c1; 47.5
O-H: [O]Nc1cn[nH]c1 + [H] (hydrogen atom); 72.1
N-H: O[N]c1cn[nH]c1 + [H] (hydrogen atom); 72.6
C-N: [NH]O + [c]1cn[nH]c1; 87.7
N-H: ONC1=C[N]N=C1 + [H] (hydrogen atom); 96.5
C-H: ONc1[c]n[nH]c1 + [H] (hydrogen atom); 117.8
C-H: ONc1[c][nH]nc1 + [H] (hydrogen atom); 120.4

C#CC1CC(=O)N(N)C1:

N-N: C#CC1C[N]C(=O)C1 + [NH2] (amino radical); 76.0
N-H: C#CC1CC(=O)N([NH])C1 + [H] (hydrogen atom); 82.8
C-H: C#C[C]1CC(=O)N(N)C1 + [H] (hydrogen atom); 86.7
C-H: C#CC1[CH]N(N)C(=O)C1 + [H] (hydrogen atom); 94.6
C-H: C#CC1[CH]C(=O)N(N)C1 + [H] (hydrogen atom); 96.5
C-C: [C]#C + NN1C[CH]CC1=O; 122.5
C-H: [C]#CC1CC(=O)N(N)C1 + [H] (hydrogen atom); 133.6

CCC(C)(C)P(C)C:

C-P: CC[C](C)C + C[P]C; 66.7
C-P: CCC(C)(C)[P]C + [CH3] (methyl radical); 73.0
C-C: [CH2]C (ethyl radical) + C[C](C)P(C)C; 80.4
C-C: CC[C](C)P(C)C + [CH3] (methyl radical); 81.8
C-C: [CH3] (methyl radical) + [CH2]C(C)(C)P(C)C; 85.5
C-H: C[CH]C(C)(C)P(C)C + [H] (hydrogen atom); 96.0
C-H: [CH2]P(C)C(C)(C)CC + [H] (hydrogen atom); 96.1
C-H: [CH2]C(C)(CC)P(C)C + [H] (hydrogen atom); 99.0
C-H: [CH2]CC(C)(C)P(C)C + [H] (hydrogen atom); 100.9

CC(=O)OCOCCl:

C-Cl: [CH2]OCOC(C)=O + [Cl] (chlorine atom); 83.4
C-O: CC(=O)OC[O] + [CH2]Cl; 84.2
C-O: [CH2]OC(C)=O + [O]CCl; 88.0
C-O: CC([O])=O + [CH2]OCCl; 90.0
C-C: [CH3] (methyl radical) + O=[C]OCOCCl; 93.8
C-O: C[C]=O (acetyl radical) + [O]COCCl; 95.8
C-H: CC(=O)OCO[CH]Cl + [H] (hydrogen atom); 98.1
C-H: [CH2]C(=O)OCOCCl + [H] (hydrogen atom); 98.6
C-H: CC(=O)O[CH]OCCl + [H] (hydrogen atom); 99.9

CC(CN)CCS:

C-S: [CH2]CC(C)CN + [SH] (sulfanyl radical); 74.6
C-C: C[CH]CCS + [CH2]N; 80.4
C-C: [CH2]C(C)CN + [CH2]S; 82.9
C-N: [CH2]C(C)CCS + [NH2] (amino radical); 85.6
S-H: CC(CN)CC[S] + [H] (hydrogen atom); 86.7
C-C: C[CH]CN + [CH2]CS; 87.1
C-C: [CH3] (methyl radical) + NC[CH]CCS; 88.3
C-H: CC(CN)C[CH]S + [H] (hydrogen atom); 91.6
C-H: CC([CH]N)CCS + [H] (hydrogen atom); 92.4
C-H: C[C](CN)CCS + [H] (hydrogen atom); 96.2
C-H: CC([CH]CS)CN + [H] (hydrogen atom); 97.7
N-H: CC(C[NH])CCS + [H] (hydrogen atom); 99.1
C-H: [CH2]C(CN)CCS + [H] (hydrogen atom); 100.8